## Conformers, calculated (gas phase, atoms numbered as in the SMILES, hydrogens last, machine-learned potential, ±0.004 eV)

### CCc1ncncc1NC(=O)[C@@H]1C[C@@H](OC)[C@@H]1Cl

| conformer | shape | relative energy (eV) |
| --- | --- | --- |
| 1 | C1-C2-C3-N4 -95°; C7-C8-N9-C10 -35°; C8-N9-C10-O11 9°; N9-C10-C12-C13 -171°; C13-C14-O15-C16 -179° | 0.000 |
| 2 | C1-C2-C3-N4 97°; C7-C8-N9-C10 -8°; C8-N9-C10-O11 8°; N9-C10-C12-C13 -169°; C13-C14-O15-C16 -79° | 0.014 |
| 3 | C1-C2-C3-N4 97°; C7-C8-N9-C10 110°; C8-N9-C10-O11 13°; N9-C10-C12-C13 -171°; C13-C14-O15-C16 -80° | 0.068 |
| 4 | C1-C2-C3-N4 97°; C7-C8-N9-C10 -9°; C8-N9-C10-O11 7°; N9-C10-C12-C13 -169°; C13-C14-O15-C16 61° | 0.121 |
| 5 | C1-C2-C3-N4 99°; C7-C8-N9-C10 -13°; C8-N9-C10-O11 7°; N9-C10-C12-C13 174°; C13-C14-O15-C16 179° | 0.137 |

### CCc1ncncc1NC(=O)[C@@H]1C[C@@H](OC)[C@H]1Cl

| conformer | shape | relative energy (eV) |
| --- | --- | --- |
| 1 | C1-C2-C3-N4 96°; C7-C8-N9-C10 -6°; C8-N9-C10-O11 0°; N9-C10-C12-C13 171°; C13-C14-O15-C16 -170° | 0.000 |
| 2 | C1-C2-C3-N4 97°; C7-C8-N9-C10 -10°; C8-N9-C10-O11 4°; N9-C10-C12-C13 -171°; C13-C14-O15-C16 -170° | 0.006 |
| 3 | C1-C2-C3-N4 -97°; C7-C8-N9-C10 -13°; C8-N9-C10-O11 2°; N9-C10-C12-C13 162°; C13-C14-O15-C16 -82° | 0.018 |
| 4 | C1-C2-C3-N4 -98°; C7-C8-N9-C10 1°; C8-N9-C10-O11 -1°; N9-C10-C12-C13 -115°; C13-C14-O15-C16 -180° | 0.051 |
| 5 | C1-C2-C3-N4 98°; C7-C8-N9-C10 -1°; C8-N9-C10-O11 1°; N9-C10-C12-C13 -137°; C13-C14-O15-C16 -179° | 0.054 |

### CCc1ncncc1NC(=O)[C@@H]1C[C@H](OC)[C@@H]1Cl

| conformer | shape | relative energy (eV) |
| --- | --- | --- |
| 1 | C1-C2-C3-N4 98°; C7-C8-N9-C10 -11°; C8-N9-C10-O11 5°; N9-C10-C12-C13 167°; C13-C14-O15-C16 -179° | 0.000 |
| 2 | C1-C2-C3-N4 96°; C7-C8-N9-C10 28°; C8-N9-C10-O11 -7°; N9-C10-C12-C13 18°; C13-C14-O15-C16 -178° | 0.003 |
| 3 | C1-C2-C3-N4 -95°; C7-C8-N9-C10 -32°; C8-N9-C10-O11 7°; N9-C10-C12-C13 160°; C13-C14-O15-C16 -179° | 0.003 |
| 4 | C1-C2-C3-N4 99°; C7-C8-N9-C10 1°; C8-N9-C10-O11 1°; N9-C10-C12-C13 84°; C13-C14-O15-C16 180° | 0.031 |
| 5 | C1-C2-C3-N4 -96°; C7-C8-N9-C10 -29°; C8-N9-C10-O11 4°; N9-C10-C12-C13 150°; C13-C14-O15-C16 68° | 0.061 |

### CCc1ncncc1SC[C@@H]1C[C@@H]1C

| conformer | shape | relative energy (eV) |
| --- | --- | --- |
| 1 | C1-C2-C3-N4 92°; C7-C8-S9-C10 93°; C8-S9-C10-C11 -65°; S9-C10-C11-C12 169° | 0.000 |
| 2 | C1-C2-C3-N4 95°; C7-C8-S9-C10 78°; C8-S9-C10-C11 63°; S9-C10-C11-C12 150° | 0.025 |
| 3 | C1-C2-C3-N4 95°; C7-C8-S9-C10 78°; C8-S9-C10-C11 68°; S9-C10-C11-C12 -88° | 0.031 |
| 4 | C1-C2-C3-N4 68°; C7-C8-S9-C10 -111°; C8-S9-C10-C11 54°; S9-C10-C11-C12 150° | 0.041 |
| 5 | C1-C2-C3-N4 -3°; C7-C8-S9-C10 77°; C8-S9-C10-C11 62°; S9-C10-C11-C12 150° | 0.053 |

### CCc1ncnn1C(F)(F)S(C)(=O)=O

| conformer | shape | relative energy (eV) |
| --- | --- | --- |
| 1 | C1-C2-C3-N4 6°; N6-N7-C8-F9 161°; N7-C8-S11-C12 70° | 0.000 |
| 2 | C1-C2-C3-N4 96°; N6-N7-C8-F9 55°; N7-C8-S11-C12 76° | 0.017 |
| 3 | C1-C2-C3-N4 -10°; N6-N7-C8-F9 -33°; N7-C8-S11-C12 -179° | 0.071 |

### CCc1ncoc1[C@@H](OC(F)(F)F)C(=O)c1nnsn1

| conformer | shape | relative energy (eV) |
| --- | --- | --- |
| 1 | C1-C2-C3-N4 71°; O6-C7-C8-O9 108°; C7-C8-O9-C10 -148°; C8-O9-C10-F11 -52°; C7-C8-C14-O15 -108° | 0.000 |
| 2 | C1-C2-C3-N4 -60°; O6-C7-C8-O9 -67°; C7-C8-O9-C10 -145°; C8-O9-C10-F11 -173°; C7-C8-C14-O15 -109° | 0.008 |
| 3 | C1-C2-C3-N4 -68°; O6-C7-C8-O9 105°; C7-C8-O9-C10 -145°; C8-O9-C10-F11 -173°; C7-C8-C14-O15 -111° | 0.022 |
| 4 | C1-C2-C3-N4 -69°; O6-C7-C8-O9 112°; C7-C8-O9-C10 -148°; C8-O9-C10-F11 -173°; C7-C8-C14-O15 -107° | 0.022 |
| 5 | C1-C2-C3-N4 -98°; O6-C7-C8-O9 92°; C7-C8-O9-C10 -146°; C8-O9-C10-F11 -173°; C7-C8-C14-O15 -110° | 0.024 |